## Computed conformers of CC[C@@H]1C[C@H](C=O)CCC1=O (gas phase, atoms numbered as in the SMILES, hydrogens last, ±0.1 kcal/mol)

conformer: shape | energy above the lowest (kcal/mol)
1: C1-C2-C3-C4 -165°; C4-C5-C6-O7 1° | 0.00
2: C1-C2-C3-C4 -63°; C4-C5-C6-O7 0° | 0.27
3: C1-C2-C3-C4 55°; C4-C5-C6-O7 1° | 0.66
4: C1-C2-C3-C4 58°; C4-C5-C6-O7 -6° | 3.02
5: C1-C2-C3-C4 56°; C4-C5-C6-O7 -121° | 3.02